Tautomers, computed (isolated molecules, 298.15 K, ±0.4 kcal/mol)

tautomer A	tautomer B	ΔH (A to B) (kcal/mol)	ΔG (A to B) (kcal/mol)	B at equilibrium (%)
OCCc1nnc[nH]1	OCCc1nc[nH]n1	-5.0	-5.0	>99
OCCc1nnc[nH]1	OCCc1ncn[nH]1	-5.5	-5.5	>99
OCCc1nnc[nH]1	OCC=C1NC=NN1	22.1	21.5	<1
OCCc1nnc[nH]1	OCC=C1N=CNN1	29.4	29.3	<1
CCC1CC(CC)C(=O)O1	CCC1=C(O)OC(CC)C1	24.4	23.6	<1
COC(=S)CC=O	COC(=S)C=CO	-4.5	-3.1	>99
COC(=S)CC=O	COC(S)=CC=O	4.8	5.9	<1